## Electron affinities of radicals (computed, isolated molecules, 298.15 K, from a machine-learned potential, ±2 kJ/mol)

radical                  anion                     electron affinity (kJ/mol)
C#CN1CCC(C[NH])C1        C#CN1CCC(C[NH-])C1        104
C#CN1CCC([NH])C1         C#CN1CCC([NH-])C1         120
C#CN1CCC(NC([CH2])=O)C1  C#CN1CCC(NC([CH2-])=O)C1  170
[C]#CN1CCC(N(C)C)C1      [C-]#CN1CCC(N(C)C)C1      184
[C]#CN1CCC(CN)C1         [C-]#CN1CCC(CN)C1         187
[C]#CN1CCC(N)C1          [C-]#CN1CCC(N)C1          192
[C]#CN1CCC(S)C1          [C-]#CN1CCC(S)C1          202
[C]#CN1CCC(O)C1          [C-]#CN1CCC(O)C1          203
[C]#CN1CCC(Cl)C1         [C-]#CN1CCC(Cl)C1         204
[C]#CN1CCC(NC(C)=O)C1    [C-]#CN1CCC(NC(C)=O)C1    212
C#CN1CCC(C[O])C1         C#CN1CCC(C[O-])C1         215
[C]#CN1CCC(CO)C1         [C-]#CN1CCC(CO)C1         220
C#CN1CCC([O])C1          C#CN1CCC([O-])C1          225
C#CN1CCC([S])C1          C#CN1CCC([S-])C1          240
C#CN1CCC([N]C(C)=O)C1    C#CN1CCC([N-]C(C)=O)C1    292